Bond strengths (computed, gas phase, 298.15 K, some bonds left out, ±0.017 eV):

CC(=O)CF:

| bond | radicals formed | bond dissociation enthalpy (eV) |
| --- | --- | --- |
| C-C | [CH3] (methyl radical) + O=[C]CF | 3.745 |
| C-C | C[C]=O (acetyl radical) + [CH2]F | 3.609 |
| C-F | [CH2]C(C)=O + [F] (fluorine atom) | 4.540 |
| C-H | [CH2]C(=O)CF + [H] (hydrogen atom) | 4.152 |
| C-H | CC(=O)[CH]F + [H] (hydrogen atom) | 3.945 |

CC(=O)CN:

| bond | radicals formed | bond dissociation enthalpy (eV) |
| --- | --- | --- |
| C-C | [CH3] (methyl radical) + NC[C]=O | 3.651 |
| C-C | C[C]=O (acetyl radical) + [CH2]N | 3.338 |
| C-N | [CH2]C(C)=O + [NH2] (amino radical) | 3.500 |
| C-H | [CH2]C(=O)CN + [H] (hydrogen atom) | 4.183 |
| N-H | CC(=O)C[NH] + [H] (hydrogen atom) | 4.350 |

CC(=O)Cl (acetyl chloride):

| bond | radicals formed | bond dissociation enthalpy (eV) |
| --- | --- | --- |
| C-C | [CH3] (methyl radical) + O=[C]Cl | 3.803 |
| C-Cl | C[C]=O (acetyl radical) + [Cl] (chlorine atom) | 3.653 |
| C-H | [CH2]C(=O)Cl + [H] (hydrogen atom) | 4.247 |

CC(=O)F:

| bond | radicals formed | bond dissociation enthalpy (eV) |
| --- | --- | --- |
| C-C | [CH3] (methyl radical) + O=[C]F | 4.234 |
| C-F | C[C]=O (acetyl radical) + [F] (fluorine atom) | 5.277 |
| C-H | [CH2]C(=O)F + [H] (hydrogen atom) | 4.280 |

CC(=O)N(C)C:

| bond | radicals formed | bond dissociation enthalpy (eV) |
| --- | --- | --- |
| C-C | [CH3] (methyl radical) + CN(C)[C]=O | 3.714 |
| C-N | C[C]=O (acetyl radical) + C[N]C | 3.901 |
| C-N | C[N]C(C)=O + [CH3] (methyl radical) | 3.826 |
| C-H | [CH2]C(=O)N(C)C + [H] (hydrogen atom) | 4.295 |
| C-H | [CH2]N(C)C(C)=O + [H] (hydrogen atom) | 3.977 |

CC(=O)NC(=O)CCl:

| bond | radicals formed | bond dissociation enthalpy (eV) |
| --- | --- | --- |
| C-C | [CH3] (methyl radical) + O=[C]NC(=O)CCl | 3.982 |
| C-N | C[C]=O (acetyl radical) + [NH]C(=O)CCl | 4.410 |
| C-N | CC([NH])=O + O=[C]CCl | 4.369 |
| C-C | CC(=O)N[C]=O + [CH2]Cl | 3.632 |
| C-Cl | [CH2]C(=O)NC(C)=O + [Cl] (chlorine atom) | 3.400 |
| C-H | [CH2]C(=O)NC(=O)CCl + [H] (hydrogen atom) | 4.237 |
| N-H | CC(=O)[N]C(=O)CCl + [H] (hydrogen atom) | 5.035 |
| C-H | CC(=O)NC(=O)[CH]Cl + [H] (hydrogen atom) | 3.995 |

CC(=O)NC(C)=O:

| bond | radicals formed | bond dissociation enthalpy (eV) |
| --- | --- | --- |
| C-C | [CH3] (methyl radical) + CC(=O)N[C]=O | 3.820 |
| C-N | C[C]=O (acetyl radical) + CC([NH])=O | 4.332 |
| C-H | [CH2]C(=O)NC(C)=O + [H] (hydrogen atom) | 4.263 |
| N-H | CC(=O)[N]C(C)=O + [H] (hydrogen atom) | 4.923 |

CC(=O)O (acetic acid):

| bond | radicals formed | bond dissociation enthalpy (eV) |
| --- | --- | --- |
| C-C | [CH3] (methyl radical) + O=[C]O | 4.066 |
| C-O | C[C]=O (acetyl radical) + [OH] (hydroxyl radical) | 4.741 |
| C-H | [CH2]C(=O)O + [H] (hydrogen atom) | 4.276 |
| O-H | CC([O])=O + [H] (hydrogen atom) | 4.739 |